Reaction enthalpies from bond strengths, computed (isolated molecules, 298.15 K, bond dissociation enthalpies in kcal/mol, from a machine-learned potential, ±0.5 kcal/mol)

CN=CCC(=O)OC + chlorine, ClCl → COC(=O)CC=NCCl + hydrogen chloride, Cl: ΔH -27.8 kcal/mol
  broken: C-H in CN=CCC(=O)OC 89.1, Cl-Cl in chlorine, ClCl 57.8
  formed: C-Cl in COC(=O)CC=NCCl 71.7, H-Cl in hydrogen chloride, Cl 103.0

CN=CCC(N)=O + hydrogen, [H][H] → acetamide, CC(N)=O + C=NC: ΔH -3.2 kcal/mol
  broken: C-C in CN=CCC(N)=O 88.1, H-H in hydrogen, [H][H] 104.1
  formed: C-H in acetamide, CC(N)=O 98.5, C-H in C=NC 96.9